**Bond strengths of CC(C)C(C)CCC(C)(C)C, calculated (isolated molecules, 298.15 K, ±2 kJ/mol)**

| bond | radicals formed | bond dissociation enthalpy (kJ/mol) |
| --- | --- | --- |
| C-H | [CH2]C(C)(C)CCC(C)C(C)C + [H] | 427 |
| C-H | [CH2]C(C)C(C)CCC(C)(C)C + [H] | 423 |
| C-H | [CH2]C(CCC(C)(C)C)C(C)C + [H] | 421 |
| C-H | CC(C)C(C)C[CH]C(C)(C)C + [H] | 413 |
| C-H | CC(C)C(C)[CH]CC(C)(C)C + [H] | 408 |
| C-H | C[C](CCC(C)(C)C)C(C)C + [H] | 404 |
| C-H | C[C](C)C(C)CCC(C)(C)C + [H] | 400 |
| C-C | [CH2]C(C)C(C)C + [CH2]C(C)(C)C | 368 |
| C-C | [CH3] + C[CH]C(C)CCC(C)(C)C | 364 |
| C-C | C[C](C)CCC(C)C(C)C + [CH3] | 363 |
| C-C | CC(C)[CH]CCC(C)(C)C + [CH3] | 363 |
| C-C | [CH2]CC(C)C(C)C + C[C](C)C | 358 |
| C-C | C[CH]C(C)C + [CH2]CC(C)(C)C | 357 |
| C-C | C[CH]C + C[CH]CCC(C)(C)C | 353 |